# Isomers, calculated (isolated molecules, 298.15 K)

## C11H20N2OSi (±3 kJ/mol)

isomer	relative enthalpy (kJ/mol)
CCOc1cncc(CN[Si](C)(C)C)c1	0
CC(C)(CO)c1nccnc1[Si](C)(C)C	56
CNc1ccc(NO)c([Si](C)(C)C)c1C	184

## C3H8NOP (±0.7 kJ/mol)

isomer	relative enthalpy (kJ/mol)
N[P@H]C[C@@H]1CO1	0
N[P@H]C[C@H]1CO1	2

## C7H11NO2S (±0.9 kJ/mol)

isomer	relative enthalpy (kJ/mol)
NC(=O)O[C@H]1CS[C@@H]2CC[C@@H]21	0
NC(=O)O[C@H]1CS[C@H]2CC[C@@H]12	3
NC(=O)O[C@H]1CS[C@@H]2CC[C@H]21	75
NC(=O)O[C@H]1CS[C@H]2CC[C@H]12	80

## C9H12ClP (±2 kJ/mol)

isomer	relative enthalpy (kJ/mol)
CP(C)[C@H](Cl)c1ccccc1	0
CP(C)c1cccc(CCl)c1	5
CP(C)c1ccc(CCl)cc1	5
CC[P@](CCl)c1ccccc1	21
CCC[P@H]c1ccc(Cl)cc1	31

## C19H29N3O (±1.4 kJ/mol)

isomer	relative enthalpy (kJ/mol)
c1cnc(CO[C@H]2NCC[C@H]3CCCC[C@@]34CCCC[C@H]24)cn1	0
c1cnc(CO[C@H]2NCC[C@@H]3CCCC[C@]34CCCC[C@H]24)cn1	3
c1cnc(CO[C@H]2NCC[C@@H]3CCCC[C@]34CCCC[C@@H]24)cn1	5
c1cnc(CO[C@H]2NCC[C@H]3CCCC[C@]34CCCC[C@@H]24)cn1	17

## C11H13FO2 (±1 kJ/mol)

isomer	relative enthalpy (kJ/mol)
C=C[C@H](OC/C=C/CF)c1ccco1	0
C=C[C@H](OC/C=C\CF)c1ccco1	1